**Isomers of C9H17NO (computed, gas phase, 298.15 K, ±0.009 eV)**

isomer: ΔH relative to the lowest isomer listed (eV)
CC[C@@H]1NC(=O)[C@H]1C(C)(C)C: 0.000
CC[C@@H]1NC(=O)[C@@H]1C(C)(C)C: 0.192